Computed enthalpies of homolysis of O=C(O)c1ccnnc1Sc1cc(Cl)ccc1Cl (isolated molecules, 298.15 K, machine-learned potential, ±0.7 kcal/mol):

| bond | radicals formed | enthalpy of homolysis (kcal/mol) |
| --- | --- | --- |
| C-O | O=[C]c1ccnnc1Sc1cc(Cl)ccc1Cl + [OH] (hydroxyl radical) | 109.6 |
| C-C | O=[C]O + Clc1ccc(Cl)c(Sc2[c]ccnn2)c1 | 101.9 |
| C-S | O=C(O)c1[c]nncc1 + [S]c1cc(Cl)ccc1Cl | 78.8 |
| C-S | O=C(O)c1ccnnc1[S] + Clc1[c]cc(Cl)cc1 | 86.8 |
| C-Cl | O=C(O)c1ccnnc1Sc1c[c]ccc1Cl + [Cl] (chlorine atom) | 96.8 |
| C-Cl | O=C(O)c1ccnnc1Sc1[c]ccc(Cl)c1 + [Cl] (chlorine atom) | 97.6 |
| O-H | [O]C(=O)c1ccnnc1Sc1cc(Cl)ccc1Cl + [H] (hydrogen atom) | 107.3 |
| C-H | O=C(O)c1[c]cnnc1Sc1cc(Cl)ccc1Cl + [H] (hydrogen atom) | 112.8 |
| C-H | O=C(O)c1c[c]nnc1Sc1cc(Cl)ccc1Cl + [H] (hydrogen atom) | 110.2 |
| C-H | O=C(O)c1ccnnc1Sc1[c]c(Cl)ccc1Cl + [H] (hydrogen atom) | 115.1 |
| C-H | O=C(O)c1ccnnc1Sc1cc(Cl)[c]cc1Cl + [H] (hydrogen atom) | 114.8 |
| C-H | O=C(O)c1ccnnc1Sc1cc(Cl)c[c]c1Cl + [H] (hydrogen atom) | 114.4 |